Bond dissociation enthalpies of C#CC1CCCCC1CC, calculated (isolated molecules, 298.15 K, ±0.5 kcal/mol)

bond	radicals formed	bond dissociation enthalpy (kcal/mol)
C-H	[C]#CC1CCCCC1CC + [H]	132.7
C-C	[C]#C + CCC1[CH]CCCC1	124.7
C-H	C#CC1CCCCC1C[CH2] + [H]	101.0
C-H	C#CC1[CH]CCCC1CC + [H]	100.2
C-H	C#CC1C[CH]CCC1CC + [H]	99.5
C-H	C#CC1CCC[CH]C1CC + [H]	99.1
C-H	C#CC1CC[CH]CC1CC + [H]	98.9
C-H	C#CC1CCCCC1[CH]C + [H]	98.9
C-H	C#CC1CCCC[C]1CC + [H]	98.3
C-C	C#CC1CCCCC1[CH2] + [CH3]	89.3
C-C	C#CC1[CH]CCCC1 + [CH2]C	88.9
C-H	C#C[C]1CCCCC1CC + [H]	87.4